Conformers (calculated, gas phase, atoms numbered as in the SMILES, hydrogens last, machine-learned potential, ±0.1 kcal/mol)

**C=C[C@@H]1C[C@@H](OC(C)=O)CC[C@@H]1C(=O)O**

conformer  shape                                                                                                                                                             ΔE (kcal/mol)
1          C1-C2-C3-C4 -121°; C4-C5-O6-C7 -158°; C5-O6-C7-C8 -180°; C11-C12-C13-O14 -102°; C12-C13-O15-H31 -178°; C2 on C3 equatorial; O6 on C5 axial; C13 on C12 axial      0.00
2          C1-C2-C3-C4 -122°; C4-C5-O6-C7 -82°; C5-O6-C7-C8 -180°; C11-C12-C13-O14 -105°; C12-C13-O15-H31 -178°; C2 on C3 equatorial; O6 on C5 axial; C13 on C12 axial       0.20
3          C1-C2-C3-C4 -118°; C4-C5-O6-C7 -157°; C5-O6-C7-C8 179°; C11-C12-C13-O14 -8°; C12-C13-O15-H31 178°; C2 on C3 axial; O6 on C5 equatorial; C13 on C12 equatorial     0.45
4          C1-C2-C3-C4 136°; C4-C5-O6-C7 -158°; C5-O6-C7-C8 180°; C11-C12-C13-O14 -81°; C12-C13-O15-H31 -177°; C2 on C3 equatorial; O6 on C5 axial; C13 on C12 axial         0.99
5          C1-C2-C3-C4 -125°; C4-C5-O6-C7 -157°; C5-O6-C7-C8 -179°; C11-C12-C13-O14 170°; C12-C13-O15-H31 -178°; C2 on C3 axial; O6 on C5 equatorial; C13 on C12 equatorial  1.26

**C=C[C@@H]1C[C@H](OC(C)=O)CC[C@@H]1C(=O)O**

conformer  shape                                                                                                                                                            ΔE (kcal/mol)
1          C1-C2-C3-C4 -123°; C4-C5-O6-C7 157°; C5-O6-C7-C8 179°; C11-C12-C13-O14 -106°; C12-C13-O15-H31 -178°; C2 on C3 equatorial; O6 on C5 equatorial; C13 on C12 axial  0.00
2          C1-C2-C3-C4 6°; C4-C5-O6-C7 158°; C5-O6-C7-C8 180°; C11-C12-C13-O14 -56°; C12-C13-O15-H31 178°; C2 on C3 equatorial; O6 on C5 equatorial; C13 on C12 axial       0.59
3          C1-C2-C3-C4 4°; C4-C5-O6-C7 82°; C5-O6-C7-C8 -178°; C11-C12-C13-O14 114°; C12-C13-O15-H31 -180°; C2 on C3 equatorial; O6 on C5 equatorial; C13 on C12 axial      1.90
4          C1-C2-C3-C4 -122°; C4-C5-O6-C7 157°; C5-O6-C7-C8 179°; C11-C12-C13-O14 94°; C12-C13-O15-H31 178°; C2 on C3 equatorial; O6 on C5 equatorial; C13 on C12 axial     1.92
5          C1-C2-C3-C4 -117°; C4-C5-O6-C7 81°; C5-O6-C7-C8 -179°; C11-C12-C13-O14 -15°; C12-C13-O15-H31 177°                                                                5.40